## Proton affinities, calculated (isolated molecules, 298.15 K, ±0.5 kcal/mol)

### CP(C)NC(=O)c1ccccn1

ion formed: atom | proton affinity (kcal/mol)
C[PH+](C)NC(=O)c1ccccn1: P | 230.2
CP(C)NC(=O)c1cccc[nH+]1: N | 221.9
CP(C)NC(=[OH+])c1ccccn1: O | 220.7

### CC(=O)Oc1cc(O)on1

CC(=O)Oc1cc(O)o[nH+]1: N | 213.1
CC(=[OH+])Oc1cc(O)on1: O | 201.2
CC(=O)Oc1cc([OH2+])on1: O | 156.6

### CC(=O)Oc1cc2ccc(C3CC3)cc2o1

CC(=[OH+])Oc1cc2ccc(C3CC3)cc2o1: O | 198.1

### C[Si](C)(C)N(Cc1ccccc1)C(=O)O

C[Si](C)(C)N(Cc1ccccc1)C(O)=[OH+]: O | 215.1

### O=P(O)(O)OC=Cc1ccc(C(F)(F)F)cc1

OP(O)(=[OH+])OC=Cc1ccc(C(F)(F)F)cc1: O | 203.4
O=P(O)(O)[OH+]C=Cc1ccc(C(F)(F)F)cc1: O | 174.3
O=P(O)([OH2+])OC=Cc1ccc(C(F)(F)F)cc1: O | 169.4

### CC(C)(C)CC(O)CC=O

CC(C)(C)CC([OH2+])CC=O: O | 204.5
CC(C)(C)CC(O)CC=[OH+]: O | 204.3

### C=Cc1nccc(C(=O)OC)n1

C=Cc1nccc(C(=O)OC)[nH+]1: N | 221.9
C=Cc1nc(C(=O)OC)cc[nH+]1: N | 217.1
C=Cc1nccc(C(=[OH+])OC)n1: O | 206.4